**Enthalpies of isomers, calculated (gas phase, 298.15 K, ±0.4 kcal/mol)**

**C6H11ClO2S**

| isomer | ΔH relative to the lowest isomer listed (kcal/mol) |
| --- | --- |
| C=C(C)[C@H](Cl)CS(C)(=O)=O | 0.0 |
| C[S@](=O)C[C@@H](CCl)CC=O | 4.9 |
| C[S@](=O)CC[C@H](Cl)[C@H]1CO1 | 27.3 |

**C13H12N2O4**

| isomer | ΔH relative to the lowest isomer listed (kcal/mol) |
| --- | --- |
| COc1cc(/C=N/O)c(C(N)=O)c2cc(O)ccc12 | 0.0 |
| COc1cc(/C=N\O)c(C(N)=O)c2cc(O)ccc12 | 2.7 |

**C7H7NO**

| isomer | ΔH relative to the lowest isomer listed (kcal/mol) |
| --- | --- |
| c1cnc2c(c1)CCO2 | 0.0 |
| c1cc2c(cn1)CCO2 | 3.0 |
| c1cnc2c(c1)OCC2 | 3.4 |
| c1cc2c(cn1)OCC2 | 5.3 |
| c1ccc2c(c1)NCO2 | 5.5 |
| C=COc1cccnc1 | 22.0 |